Effects of one substituent, calculated (gas phase, 298.15 K, machine-learned potential, ±0.02 eV)

Addition of hydrogen cyanide to the carbonyl group with C#N

| substituent | molecule | product | reaction enthalpy (eV) |
| --- | --- | --- | --- |
| trimethylsilyl | COC(=O)CCC(=O)[Si](C)(C)C | COC(=O)CCC(O)(C#N)[Si](C)(C)C | -0.650 |
| H | COC(=O)CCC=O | COC(=O)CCC(O)C#N | -0.585 |
| oxiranyl | COC(=O)CCC(=O)C1CO1 | COC(=O)CCC(O)(C#N)C1CO1 | -0.458 |
| 4-nitrophenyl | COC(=O)CCC(=O)c1ccc([N+](=O)[O-])cc1 | COC(=O)CCC(O)(C#N)c1ccc([N+](=O)[O-])cc1 | -0.431 |
| methyl | COC(=O)CCC(C)=O | COC(=O)CCC(C)(O)C#N | -0.384 |
| isopropenyl | C=C(C)C(=O)CCC(=O)OC | C=C(C)C(O)(C#N)CCC(=O)OC | -0.381 |

Bond dissociation enthalpy

| substituent | molecule | product | bond dissociation enthalpy (eV) |
| --- | --- | --- | --- |
| vinyl | C=CN1CCC(C2CC2)C1 | C=CN1[CH]C(C2CC2)CC1 + [H] | 3.850 |
| tert-butyl | CC(C)(C)N1CCC(C2CC2)C1 | CC(C)(C)N1[CH]C(C2CC2)CC1 + [H] | 3.862 |
| phenyl | c1ccc(N2CCC(C3CC3)C2)cc1 | [CH]1C(C2CC2)CCN1c1ccccc1 + [H] | 3.875 |
| hydroxymethyl | OCN1CCC(C2CC2)C1 | OCN1[CH]C(C2CC2)CC1 + [H] | 3.905 |
| isopropyl | CC(C)N1CCC(C2CC2)C1 | CC(C)N1[CH]C(C2CC2)CC1 + [H] | 3.930 |
| aminomethyl | NCN1CCC(C2CC2)C1 | NCN1[CH]C(C2CC2)CC1 + [H] | 3.931 |
| methylthio | CSN1CCC(C2CC2)C1 | CSN1[CH]C(C2CC2)CC1 + [H] | 3.933 |
| dimethylamino | CN(C)N1CCC(C2CC2)C1 | CN(C)N1[CH]C(C2CC2)CC1 + [H] | 3.935 |
| acetyl | CC(=O)N1CCC(C2CC2)C1 | CC(=O)N1[CH]C(C2CC2)CC1 + [H] | 3.936 |
| H | C1CC(C2CC2)CN1 | [CH]1NCCC1C1CC1 + [H] | 3.940 |
| benzyl | c1ccc(CN2CCC(C3CC3)C2)cc1 | [CH]1C(C2CC2)CCN1Cc1ccccc1 + [H] | 3.942 |
| methyl | CN1CCC(C2CC2)C1 | CN1[CH]C(C2CC2)CC1 + [H] | 3.945 |
| carbamoyl | NC(=O)N1CCC(C2CC2)C1 | NC(=O)N1[CH]C(C2CC2)CC1 + [H] | 3.947 |
| cyclopropyl | C1CC1C1CCN(C2CC2)C1 | [CH]1C(C2CC2)CCN1C1CC1 + [H] | 3.949 |
| ethyl | CCN1CCC(C2CC2)C1 | CCN1[CH]C(C2CC2)CC1 + [H] | 3.950 |
| amino | NN1CCC(C2CC2)C1 | NN1[CH]C(C2CC2)CC1 + [H] | 3.952 |
| ethynyl | C#CN1CCC(C2CC2)C1 | C#CN1[CH]C(C2CC2)CC1 + [H] | 3.958 |
| formyl | O=CN1CCC(C2CC2)C1 | O=CN1[CH]C(C2CC2)CC1 + [H] | 3.965 |
| mercapto | SN1CCC(C2CC2)C1 | SN1[CH]C(C2CC2)CC1 + [H] | 3.976 |
| acetamido | CC(=O)NN1CCC(C2CC2)C1 | CC(=O)NN1[CH]C(C2CC2)CC1 + [H] | 3.997 |
| methoxycarbonyl | COC(=O)N1CCC(C2CC2)C1 | COC(=O)N1[CH]C(C2CC2)CC1 + [H] | 4.001 |
| acetoxy | CC(=O)ON1CCC(C2CC2)C1 | CC(=O)ON1[CH]C(C2CC2)CC1 + [H] | 4.003 |
| nitro | O=[N+]([O-])N1CCC(C2CC2)C1 | O=[N+]([O-])N1[CH]C(C2CC2)CC1 + [H] | 4.014 |
| carboxy | O=C(O)N1CCC(C2CC2)C1 | O=C(O)N1[CH]C(C2CC2)CC1 + [H] | 4.033 |
| methylsulfonyl | CS(=O)(=O)N1CCC(C2CC2)C1 | CS(=O)(=O)N1[CH]C(C2CC2)CC1 + [H] | 4.035 |
| hydroxy | ON1CCC(C2CC2)C1 | ON1[CH]C(C2CC2)CC1 + [H] | 4.037 |
| trifluoromethyl | FC(F)(F)N1CCC(C2CC2)C1 | FC(F)(F)N1[CH]C(C2CC2)CC1 + [H] | 4.049 |
| methoxy | CON1CCC(C2CC2)C1 | CON1[CH]C(C2CC2)CC1 + [H] | 4.051 |
| cyano | N#CN1CCC(C2CC2)C1 | N#CN1[CH]C(C2CC2)CC1 + [H] | 4.054 |

| substituent | molecule | product | bond dissociation enthalpy (eV) |
| --- | --- | --- | --- |
| 4-nitrophenyl | N#CCC(=O)C(O)c1ccc([N+](=O)[O-])cc1 | N#CC[C]=O + O=[N+]([O-])c1ccc([CH]O)cc1 | 2.995 |
| nitro | N#CCC(=O)C(O)[N+](=O)[O-] | N#CC[C]=O + O=[N+]([O-])[CH]O | 2.996 |
| carboxy | N#CCC(=O)C(O)C(=O)O | N#CC[C]=O + O=C(O)[CH]O | 3.009 |
| methoxymethyl | COCC(O)C(=O)CC#N | COC[CH]O + N#CC[C]=O | 3.572 |
| isopropyl | CC(C)C(O)C(=O)CC#N | CC(C)[CH]O + N#CC[C]=O | 3.605 |
| H | N#CCC(=O)CO | N#CC[C]=O + [CH2]O | 3.634 |